Vibrations of C=C[C@@H]1c2nc(N)n(CNC=O)c2[C@H](C(=O)CCC)[C@H]1S, C14H20N4O2S (calculated, isolated molecules, harmonic)

Harmonic vibrations (cm^-1): 27, 36, 51, 55, 62, 81, 106, 115, 121, 134, 144, 155, 171, 192, 204, 220, 228, 268, 274, 290, 314, 328, 346, 362, 384, 423, 428, 455, 463, 518, 537, 607, 615, 622, 641, 671, 683, 706, 746, 758, 787, 795, 816, 841, 879, 882, 912, 920, 925, 933, 978, 999, 1006, 1029, 1041, 1052, 1070, 1096, 1104, 1120, 1126, 1144, 1159, 1194, 1205, 1220, 1228, 1245, 1270, 1281, 1294, 1306, 1325, 1329, 1345, 1368, 1380, 1394, 1407, 1408, 1419, 1420, 1455, 1458, 1463, 1482, 1491, 1507, 1508, 1517, 1540, 1577, 1638, 1663, 1691, 1739, 1748, 2704, 2990, 2999, 3015, 3029, 3040, 3049, 3060, 3092, 3096, 3106, 3115, 3130, 3145, 3161, 3164, 3234, 3487, 3604, 3639
Zero-point energy: 210.9 kcal/mol
Entropy at 298.15 K (vibrations below 60 cm^-1 counted as 60): 642.4 J/(mol K)
Rotational constants (GHz): 0.331, 0.235, 0.160